Heats of reaction, computed (gas phase, 298.15 K, ±0.8 kcal/mol)

{"reaction": "NC(=O)c1ccc(OP(=O)(O)O)cc1 + ClCl = NC(=O)c1ccc(OP(=O)(O)O)cc1Cl + Cl", "type": "chlorination of the aromatic ring", "delta_h_kcal_per_mol": -26.2}
{"reaction": "NCc1ccc(-c2ccccc2)cc1 + ClCl = NCc1ccc(-c2ccccc2Cl)cc1 + Cl", "type": "chlorination of the aromatic ring", "delta_h_kcal_per_mol": -27.8}
{"reaction": "NCc1ccc(C(N)=O)cc1 + C = CN + Cc1ccc(C(N)=O)cc1", "type": "exchange of groups with methane", "delta_h_kcal_per_mol": 4.0}